Vibrations (calculated, gas phase, harmonic)

**CN(C)Cc1cccc(N[N+](=O)[O-])c1, C9H13N3O2**

Vibrational wavenumbers, cm⁻¹: 31, 33, 69, 77, 106, 136, 230, 258, 267, 280, 311, 339, 385, 400, 414, 444, 466, 559, 596, 627, 659, 704, 765, 783, 796, 859, 874, 909, 923, 963, 995, 1004, 1018, 1036, 1065, 1070, 1113, 1123, 1177, 1184, 1188, 1214, 1269, 1299, 1310, 1326, 1341, 1361, 1393, 1413, 1443, 1470, 1492, 1493, 1498, 1507, 1508, 1519, 1534, 1644, 1655, 1673, 2927, 2941, 2946, 3052, 3078, 3084, 3126, 3132, 3178, 3180, 3202, 3233, 3589
Zero-point energy: 139.0 kcal/mol
Entropy at 298.15 K (vibrations below 60 cm^-1 counted as 60): 482.8 J/(mol K)
Rotational constants (GHz): 1.165, 0.369, 0.310

**CN(C)Cc1cccc([N+](=O)[O-])c1, C9H12N2O2**

Vibrational wavenumbers, cm⁻¹: 25, 43, 76, 105, 169, 209, 247, 264, 271, 321, 359, 386, 407, 432, 450, 507, 544, 627, 686, 703, 748, 822, 832, 870, 923, 928, 957, 1008, 1012, 1019, 1068, 1071, 1104, 1118, 1124, 1176, 1182, 1215, 1240, 1291, 1310, 1326, 1349, 1386, 1398, 1444, 1467, 1479, 1493, 1494, 1507, 1508, 1518, 1520, 1591, 1635, 1669, 2931, 2942, 2947, 3055, 3078, 3084, 3125, 3131, 3194, 3208, 3219, 3238
Zero-point energy: 128.4 kcal/mol
Entropy at 298.15 K (vibrations below 60 cm^-1 counted as 60): 456.7 J/(mol K)
Rotational constants (GHz): 1.801, 0.404, 0.357

**CN(C)Cc1cccc([Si](C)(C)C)c1, C12H21NSi**

Vibrational wavenumbers, cm⁻¹: 16, 23, 67, 81, 94, 122, 154, 170, 181, 185, 190, 197, 243, 252, 260, 266, 272, 339, 364, 384, 392, 430, 457, 529, 629, 637, 675, 699, 702, 705, 720, 767, 769, 804, 855, 862, 865, 870, 904, 917, 940, 1000, 1004, 1015, 1063, 1069, 1104, 1122, 1144, 1175, 1194, 1214, 1247, 1281, 1287, 1287, 1294, 1306, 1318, 1349, 1394, 1441, 1443, 1457, 1459, 1461, 1469, 1470, 1470, 1478, 1491, 1494, 1505, 1507, 1516, 1518, 1620, 1643, 2919, 2932, 2939, 3026, 3026, 3028, 3052, 3074, 3082, 3107, 3109, 3110, 3112, 3113, 3114, 3122, 3131, 3133, 3168, 3182, 3196
Zero-point energy: 190.1 kcal/mol
Entropy at 298.15 K (vibrations below 60 cm^-1 counted as 60): 553.6 J/(mol K)
Rotational constants (GHz): 1.147, 0.294, 0.267

**CN(C)c1cccc(CCCl)c1, C10H14ClN**

Vibrational wavenumbers, cm⁻¹: 28, 49, 79, 92, 131, 177, 182, 236, 257, 275, 292, 361, 418, 461, 492, 543, 576, 624, 704, 722, 771, 775, 800, 864, 880, 900, 982, 986, 1011, 1030, 1065, 1086, 1116, 1133, 1153, 1157, 1184, 1202, 1237, 1270, 1274, 1304, 1349, 1354, 1359, 1386, 1449, 1478, 1490, 1491, 1498, 1504, 1505, 1520, 1536, 1542, 1631, 1656, 2981, 2988, 3058, 3090, 3090, 3091, 3107, 3135, 3143, 3154, 3176, 3193, 3204, 3226
Zero-point energy: 139.0 kcal/mol
Entropy at 298.15 K (vibrations below 60 cm^-1 counted as 60): 467.9 J/(mol K)
Rotational constants (GHz): 1.579, 0.355, 0.301

**CN(C)c1cccc(C[Si](C)(C)C)c1, C12H21NSi**

Vibrational wavenumbers, cm⁻¹: 20, 42, 47, 76, 132, 147, 150, 161, 169, 172, 179, 191, 204, 217, 219, 262, 279, 294, 357, 415, 456, 485, 530, 563, 595, 633, 671, 677, 688, 704, 708, 710, 733, 769, 790, 816, 856, 867, 870, 877, 884, 897, 979, 993, 1017, 1085, 1104, 1131, 1136, 1156, 1178, 1187, 1200, 1244, 1273, 1285, 1286, 1293, 1343, 1355, 1380, 1448, 1453, 1457, 1460, 1461, 1470, 1470, 1477, 1478, 1489, 1496, 1503, 1519, 1535, 1540, 1628, 1652, 2977, 2984, 3024, 3025, 3026, 3026, 3077, 3086, 3090, 3104, 3106, 3109, 3110, 3112, 3115, 3132, 3141, 3173, 3190, 3203, 3225
Zero-point energy: 189.7 kcal/mol
Entropy at 298.15 K (vibrations below 60 cm^-1 counted as 60): 556.2 J/(mol K)
Rotational constants (GHz): 1.073, 0.337, 0.289

**COC(=O)Cc1cccc(-c2ccco2)c1, C13H12O3**

Vibrational wavenumbers, cm⁻¹: 6, 24, 31, 64, 103, 125, 150, 172, 226, 270, 277, 310, 355, 423, 443, 460, 518, 562, 605, 651, 683, 691, 704, 746, 782, 809, 822, 870, 872, 880, 900, 916, 928, 940, 966, 996, 1016, 1034, 1059, 1081, 1111, 1118, 1163, 1186, 1186, 1191, 1216, 1220, 1257, 1297, 1312, 1321, 1347, 1352, 1414, 1476, 1484, 1486, 1496, 1507, 1508, 1547, 1617, 1645, 1660, 1794, 3066, 3082, 3143, 3149, 3180, 3181, 3182, 3197, 3215, 3261, 3272, 3293
Zero-point energy: 139.5 kcal/mol
Entropy at 298.15 K (vibrations below 60 cm^-1 counted as 60): 502.2 J/(mol K)
Rotational constants (GHz): 1.018, 0.275, 0.237